Conformers of O=C(CCF)[C@H](O)Br, calculated (isolated molecules, atoms numbered as in the SMILES, hydrogens last, ±0.4 kJ/mol)

conformer: shape, energy above the lowest (kJ/mol)
- 1: O1-C2-C3-C4 -65°; C2-C3-C4-F5 -64°; O1-C2-C6-O7 11°; C2-C6-O7-H14 -21°; hydrogen bond O7-H···O1 2.06 Å, 0.00
- 2: O1-C2-C3-C4 -153°; C2-C3-C4-F5 57°; O1-C2-C6-O7 11°; C2-C6-O7-H14 -20°; hydrogen bond O7-H···O1 2.02 Å, 1.62
- 3: O1-C2-C3-C4 14°; C2-C3-C4-F5 -178°; O1-C2-C6-O7 17°; C2-C6-O7-H14 -24°; hydrogen bond O7-H···O1 2.06 Å, 2.41
- 4: O1-C2-C3-C4 26°; C2-C3-C4-F5 71°; O1-C2-C6-O7 15°; C2-C6-O7-H14 -24°; hydrogen bond O7-H···O1 2.06 Å, 3.75